Reaction enthalpies from bond strengths, computed (gas phase, 298.15 K, bond dissociation enthalpies in kcal/mol, machine-learned potential, ±0.5 kcal/mol)

O=C(CO)OCCO + C -> CCO + O=COCCO; broken C-C in O=C(CO)OCCO 90.8, C-H in C 104.7; formed C-C in CCO 87.0, C-H in O=COCCO 99.1; ΔH 195.5 - 186.1 = 9.4 kcal/mol